Dissociation curves (calculated, gas phase, molecules kept rigid in the shapes that they have in contact, zero with the same shapes far apart, machine-learned potential, ±0.4 kJ/mol)

**CSC(=O)C[SiH3] and CO, Si···O**

distance (Å): interaction energy (kJ/mol)
- 2.65: -26
- 2.85: -35
- 3.05: -37
- 3.25: -35
- 3.45: -32
- 3.75: -26
- 4.05: -20
- 4.55: -12
- 5.05: -7
- 6.05: -3
- 7.05: -1
- 9.05: 0

**C/C=C(/O)CN and c1ccncc1, H···N**

- 1.79: -16
- 1.99: -28
- 2.19: -31
- 2.39: -29
- 2.59: -26
- 2.89: -21
- 3.19: -16
- 3.69: -10
- 4.19: -6
- 5.19: -3
- 6.19: -1
- 8.19: -1

**O=[N+]([O-])[C@@H](F)Cl and CN, N···N**

- 2.49: -18
- 2.69: -30
- 2.89: -32
- 3.09: -31
- 3.29: -27
- 3.59: -22
- 3.89: -17
- 4.39: -11
- 4.89: -7
- 5.89: -3
- 6.89: -2
- 8.89: -1

**CC=C=CC#N and Cc1ccccc1, C···C**

- 3.04: -14
- 3.24: -21
- 3.44: -23
- 3.64: -22
- 3.84: -20
- 4.14: -16
- 4.44: -12
- 4.94: -8
- 5.44: -5
- 6.44: -2
- 7.44: -1
- 9.44: 0

**SN1CC1 and c1cc[nH]c1, N···H**

- 1.63: -10
- 1.83: -26
- 2.03: -29
- 2.23: -28
- 2.43: -24
- 2.73: -18
- 3.03: -13
- 3.53: -8
- 4.03: -5
- 5.03: -2
- 6.03: -1
- 8.03: 0

**CS(C)=O and CCCC, S···C**

- 3.30: -5
- 3.50: -12
- 3.70: -13
- 3.90: -12
- 4.10: -11
- 4.40: -8
- 4.70: -6
- 5.20: -3
- 5.70: -2
- 6.70: -1
- 7.70: 0
- 9.70: 0